Electron affinities of radicals (computed, gas phase, 298.15 K, ±0.02 eV):

radical                          anion                             electron affinity (eV)
CC(C)(C)C[N]S(=O)(=O)CC(F)(F)F   CC(C)(C)C[N-]S(=O)(=O)CC(F)(F)F   3.400
CC(C)(C)CNS(=O)(=O)[CH]C(F)(F)F  CC(C)(C)CNS(=O)(=O)[CH-]C(F)(F)F  3.037
CC(C)(C)C[N]S(=O)(=O)CC(N)=O     CC(C)(C)C[N-]S(=O)(=O)CC(N)=O     3.476
CC(C)(C)CNS(=O)(=O)[CH]C(N)=O    CC(C)(C)CNS(=O)(=O)[CH-]C(N)=O    3.011
CC(C)(C)CNS(=O)(=O)CC([NH])=O    CC(C)(C)CNS(=O)(=O)CC([NH-])=O    3.816
CC(C)(C)C[N]S(=O)(=O)CC=O        CC(C)(C)C[N-]S(=O)(=O)CC=O        3.368
CC(C)(C)CNS(=O)(=O)[CH]C=O       CC(C)(C)CNS(=O)(=O)[CH-]C=O       3.239
CC(C)(C)C[N]S(=O)(=O)CCN         CC(C)(C)C[N-]S(=O)(=O)CCN         3.120
CC(C)(C)CNS(=O)(=O)[CH]CN        CC(C)(C)CNS(=O)(=O)[CH-]CN        2.132
CC(C)(C)C[N]S(=O)(=O)CCO         CC(C)(C)C[N-]S(=O)(=O)CCO         3.277
CC(C)(C)CNS(=O)(=O)[CH]CO        CC(C)(C)CNS(=O)(=O)[CH-]CO        2.395
CC(C)(C)C[N]S(=O)(=O)CF          CC(C)(C)C[N-]S(=O)(=O)CF          3.282
CC(C)(C)CNS(=O)(=O)[CH]F         CC(C)(C)CNS(=O)(=O)[CH-]F         2.065